Reaction enthalpies from bond strengths, calculated (isolated molecules, 298.15 K, bond dissociation enthalpies in kcal/mol, ±0.5 kcal/mol):

C#CCNS(=O)(=O)C[N+](=O)[O-] + chlorine, ClCl → hydrogen chloride, Cl + C#CC(Cl)NS(=O)(=O)C[N+](=O)[O-]; broken H-C in C#CCNS(=O)(=O)C[N+](=O)[O-] 85.7, Cl-Cl in chlorine, ClCl 57.8; formed H-Cl in hydrogen chloride, Cl 103.0, C-Cl in C#CC(Cl)NS(=O)(=O)C[N+](=O)[O-] 66.9; ΔH 143.5 - 169.9 = -26.4 kcal/mol

C(#CCC1CC1)CC1CC1 + hydrogen, [H][H] → CC#CCC1CC1 + cyclopropane, C1CC1; broken C-C in C(#CCC1CC1)CC1CC1 87.2, H-H in hydrogen, [H][H] 104.1; formed C-H in CC#CCC1CC1 90.7, C-H in cyclopropane, C1CC1 108.7; ΔH 191.3 - 199.4 = -8.1 kcal/mol